Bond strengths, calculated (gas phase, 298.15 K, machine-learned potential, ±0.5 kcal/mol):

CC1CCN(C#N)C1:

bond	radicals formed	bond dissociation enthalpy (kcal/mol)
C-N	CC1CC[N]C1 + [C]#N	108.6
C-H	[CH2]C1CCN(C#N)C1 + [H] (hydrogen atom)	101.8
C-H	CC1[CH]CN(C#N)C1 + [H] (hydrogen atom)	98.6
C-H	C[C]1CCN(C#N)C1 + [H] (hydrogen atom)	96.3
C-H	CC1[CH]N(C#N)CC1 + [H] (hydrogen atom)	93.6
C-H	CC1C[CH]N(C#N)C1 + [H] (hydrogen atom)	93.0
C-C	[CH3] (methyl radical) + N#CN1C[CH]CC1	88.3

CC1CCN(C(C)C)C1:

bond	radicals formed	bond dissociation enthalpy (kcal/mol)
C-H	[CH2]C(C)N1CCC(C)C1 + [H] (hydrogen atom)	101.8
C-H	[CH2]C1CCN(C(C)C)C1 + [H] (hydrogen atom)	101.5
C-H	CC1[CH]CN(C(C)C)C1 + [H] (hydrogen atom)	97.3
C-H	C[C]1CCN(C(C)C)C1 + [H] (hydrogen atom)	95.5
C-H	C[C](C)N1CCC(C)C1 + [H] (hydrogen atom)	91.1
C-H	CC1[CH]N(C(C)C)CC1 + [H] (hydrogen atom)	90.7
C-H	CC1C[CH]N(C(C)C)C1 + [H] (hydrogen atom)	90.6
C-C	[CH3] (methyl radical) + CC(C)N1C[CH]CC1	87.0
C-C	C[CH]N1CCC(C)C1 + [CH3] (methyl radical)	81.8
C-N	CC1CC[N]C1 + C[CH]C (isopropyl radical)	76.8

CC1CCN(C(F)(F)F)C1:

bond	radicals formed	bond dissociation enthalpy (kcal/mol)
C-F	CC1CCN([C](F)F)C1 + [F] (fluorine atom)	124.2
C-H	[CH2]C1CCN(C(F)(F)F)C1 + [H] (hydrogen atom)	101.1
C-H	CC1[CH]CN(C(F)(F)F)C1 + [H] (hydrogen atom)	97.6
C-H	C[C]1CCN(C(F)(F)F)C1 + [H] (hydrogen atom)	95.4
C-N	CC1CC[N]C1 + F[C](F)F	94.4
C-H	CC1[CH]N(C(F)(F)F)CC1 + [H] (hydrogen atom)	93.1
C-H	CC1C[CH]N(C(F)(F)F)C1 + [H] (hydrogen atom)	92.9
C-C	[CH3] (methyl radical) + FC(F)(F)N1C[CH]CC1	87.3